Calculated geometry and vibrations of CC/C=C/C=N\C(F)(F)F, C6H8F3N (gas phase, Å, at the energy minimum)

18
C6H8F3N
H 2.4469 0.3146 -1.0048
H 2.0016 -0.0581 1.1793
H -1.6642 -1.1963 1.3300
F -0.7639 -0.7110 -2.7944
C 0.1045 -0.3517 2.2529
F -0.9038 1.4174 -2.4525
H -1.7634 0.5404 1.6144
C -0.1467 0.4612 -3.0152
H 0.3488 0.4210 2.9870
C 1.4000 0.2940 -1.2997
C -1.3966 -0.4002 2.0234
C 0.9262 -0.1020 1.0311
H 0.4472 -1.2889 2.7001
N 1.1887 0.4732 -2.5497
C 0.4577 0.0658 -0.2138
H -0.6003 0.0332 -0.4239
H -1.9171 -0.5835 2.9608
F -0.1657 0.6709 -4.3249

Frequencies (harmonic, cm-1): 48, 62, 86, 146, 200, 208, 276, 317, 351, 356, 495, 525, 570, 613, 640, 743, 744, 849, 860, 915, 978, 1014, 1033, 1108, 1109, 1162, 1188, 1225, 1266, 1296, 1308, 1344, 1390, 1422, 1436, 1475, 1510, 1516, 1672, 1703, 3026, 3046, 3054, 3119, 3121, 3130, 3135, 3224
Zero-point energy: 359.0 kJ/mol
Entropy at 298.15 K (vibrations below 60 cm^-1 counted as 60): 418.8 J/(mol K)
Rotational constants (GHz): 2.887, 0.630, 0.573